Tautomers (calculated, gas phase, 298.15 K, ±0.5 kcal/mol)

| tautomer A | tautomer B | ΔH (A to B) (kcal/mol) | ΔG (A to B) (kcal/mol) | B at equilibrium (%) |
| --- | --- | --- | --- | --- |
| COCCC(CO)=C(O)O | COCCC(CO)C(=O)O | -20.0 | -19.9 | >99 |
| C=Cc1nn[nH]n1 | C=Cc1nnn[nH]1 | 2.1 | 1.9 | 4 |
| CC=C1N=NN=N1 | C=Cc1nnn[nH]1 | -19.4 | -19.0 | >99 |
| COc1cc(CO)nc(=O)[nH]1 | COc1cc(CO)nc(O)n1 | -4.9 | -4.9 | >99 |
| COc1cc(CO)[nH]c(=O)n1 | COc1cc(CO)nc(O)n1 | -0.5 | -0.2 | 59 |
| C=C(O)c1ccc(N=C(C)O)s1 | CC(=O)Nc1ccc(C(C)=O)s1 | -23.3 | -24.3 | >99 |
| C=C(O)N=C1C=CC(C(=C)O)S1 | CC(=O)Nc1ccc(C(C)=O)s1 | -44.0 | -45.4 | >99 |
| C=C(O)Nc1ccc(C(=C)O)s1 | CC(=O)Nc1ccc(C(C)=O)s1 | -38.4 | -39.1 | >99 |
| C=C(O)N=C1CC=C(C(C)=O)S1 | CC(=O)Nc1ccc(C(C)=O)s1 | -33.6 | -34.2 | >99 |
| C=C(O)OC=NC(=O)CC1CC1 | CC(=O)OC=NC(=O)CC1CC1 | -20.9 | -22.1 | >99 |
| CC(=O)OC=NC(O)=CC1CC1 | CC(=O)OC=NC(=O)CC1CC1 | -11.6 | -12.1 | >99 |
| C=C(O)OC=NC(O)=CC1CC1 | CC(=O)OC=NC(=O)CC1CC1 | -32.9 | -34.6 | >99 |
| CSC1=c2ccc(=C(N)O)cc2N=C1 | CSc1c[nH]c2cc(C(N)=O)ccc12 | -35.8 | -35.3 | >99 |
| CSC1=C2C=CC(C(=N)O)C=C2N=C1 | CSc1c[nH]c2cc(C(N)=O)ccc12 | -45.6 | -45.5 | >99 |
| CSC1=C2C=CC(C(N)=O)C=C2N=C1 | CSc1c[nH]c2cc(C(N)=O)ccc12 | -33.2 | -32.8 | >99 |
| CSc1c[nH]c2cc(C(=N)O)ccc12 | CSc1c[nH]c2cc(C(N)=O)ccc12 | -11.5 | -11.7 | >99 |
| NCOC=C(N)O | NCOCC(N)=O | -24.4 | -24.9 | >99 |
| N=C(O)COCN | NCOCC(N)=O | -12.1 | -12.6 | >99 |
| COc1ccc2c(c1)NC(=C(C)C)C=C2 | COc1ccc2ccc(C(C)C)nc2c1 | -16.1 | -15.1 | >99 |